Calculated positions (Å), a relaxed molecule. Atoms in the order of the SMILES, hydrogens last

# C=C[C@H]1CCC[C@@H](C(=O)N=[N+]=[N-])C1

Positions:
C1 -0.14 -3.65 -0.58
C2 -0.74 -2.46 -0.48
C3 -0.04 -1.14 -0.64
C4 -0.61 -0.36 -1.82
C5 0.06 1.00 -1.96
C6 -0.08 1.82 -0.68
C7 0.51 1.05 0.50
C8 0.34 1.81 1.79
O9 -0.48 2.67 1.99
N10 1.27 1.36 2.78
N11 1.10 1.94 3.87
N12 1.02 2.42 4.88
C13 -0.16 -0.32 0.65
H14 0.92 -3.73 -0.78
H15 -0.70 -4.57 -0.45
H16 -1.80 -2.41 -0.28
H17 1.02 -1.33 -0.83
H18 -0.50 -0.94 -2.74
H19 -1.69 -0.22 -1.67
H20 -0.38 1.55 -2.80
H21 1.12 0.86 -2.20
H22 0.42 2.78 -0.78
H23 -1.13 2.02 -0.48
H24 1.58 0.89 0.35
H25 0.28 -0.87 1.48
H26 -1.22 -0.17 0.88